Conformers, calculated (gas phase, atoms numbered as in the SMILES, hydrogens last, ±0.1 kcal/mol):

CC(=O)N[C@@]1(OC=O)[C@@H](NO)[C@@H](Cl)[C@H](N)[C@@H]1OC(F)(F)F:

{"conformer": "1", "shape": "C1-C2-N4-C5 -171°; C2-N4-C5-O6 58°; N4-C5-O6-C7 53°; C5-O6-C7-O8 7°; C5-C9-N10-O11 -171°; hydrogen bond N10-H···O8 2.03 Å", "relative_energy_kcal_per_mol": 0.00}
{"conformer": "2", "shape": "C1-C2-N4-C5 165°; C2-N4-C5-O6 -56°; N4-C5-O6-C7 -37°; C5-O6-C7-O8 -2°; C5-C9-N10-O11 63°", "relative_energy_kcal_per_mol": 2.66}
{"conformer": "3", "shape": "C1-C2-N4-C5 -177°; C2-N4-C5-O6 109°; N4-C5-O6-C7 -62°; C5-O6-C7-O8 -1°; C5-C9-N10-O11 -178°", "relative_energy_kcal_per_mol": 3.58}
{"conformer": "4", "shape": "C1-C2-N4-C5 167°; C2-N4-C5-O6 -41°; N4-C5-O6-C7 -52°; C5-O6-C7-O8 -4°; C5-C9-N10-O11 -86°; hydrogen bond O11-H···O3 1.84 Å", "relative_energy_kcal_per_mol": 4.58}
{"conformer": "5", "shape": "C1-C2-N4-C5 176°; C2-N4-C5-O6 -72°; N4-C5-O6-C7 -41°; C5-O6-C7-O8 -173°; C5-C9-N10-O11 52°", "relative_energy_kcal_per_mol": 4.91}

CC(=O)N[C@@]1(OC=O)[C@@H](NO)[C@H](Cl)[C@@H](N)[C@@H]1OC(F)(F)F:

{"conformer": "1", "shape": "C1-C2-N4-C5 -163°; C2-N4-C5-O6 50°; N4-C5-O6-C7 39°; C5-O6-C7-O8 9°; C5-C9-N10-O11 -88°; hydrogen bond O11-H···O8 2.01 Å", "relative_energy_kcal_per_mol": 0.00}
{"conformer": "2", "shape": "C1-C2-N4-C5 -163°; C2-N4-C5-O6 51°; N4-C5-O6-C7 45°; C5-O6-C7-O8 1°; C5-C9-N10-O11 65°; hydrogen bond N4-H···O11 2.02 Å; hydrogen bond O11-H···O8 2.18 Å", "relative_energy_kcal_per_mol": 0.21}
{"conformer": "3", "shape": "C1-C2-N4-C5 169°; C2-N4-C5-O6 -40°; N4-C5-O6-C7 -58°; C5-O6-C7-O8 -2°; C5-C9-N10-O11 -78°; hydrogen bond O11-H···O3 1.89 Å", "relative_energy_kcal_per_mol": 0.57}
{"conformer": "4", "shape": "C1-C2-N4-C5 159°; C2-N4-C5-O6 -62°; N4-C5-O6-C7 -37°; C5-O6-C7-O8 0°; C5-C9-N10-O11 -178°; hydrogen bond N10-H···O3 2.29 Å", "relative_energy_kcal_per_mol": 2.59}
{"conformer": "5", "shape": "C1-C2-N4-C5 -171°; C2-N4-C5-O6 58°; N4-C5-O6-C7 47°; C5-O6-C7-O8 10°; C5-C9-N10-O11 -165°; hydrogen bond N10-H···O8 2.05 Å", "relative_energy_kcal_per_mol": 3.45}

CC(=O)N[C@@]1(OC=O)[C@H](NO)[C@@H](Cl)[C@@H](N)[C@@H]1OC(F)(F)F:

{"conformer": "1", "shape": "C1-C2-N4-C5 -166°; C2-N4-C5-O6 57°; N4-C5-O6-C7 39°; C5-O6-C7-O8 0°; C5-C9-N10-O11 79°; hydrogen bond O11-H···O8 1.95 Å", "relative_energy_kcal_per_mol": 0.00}
{"conformer": "2", "shape": "C1-C2-N4-C5 171°; C2-N4-C5-O6 -64°; N4-C5-O6-C7 -57°; C5-O6-C7-O8 -1°; C5-C9-N10-O11 160°; hydrogen bond N10-H···O3 2.22 Å", "relative_energy_kcal_per_mol": 0.83}
{"conformer": "3", "shape": "C1-C2-N4-C5 168°; C2-N4-C5-O6 -75°; N4-C5-O6-C7 -39°; C5-O6-C7-O8 -1°; C5-C9-N10-O11 -86°", "relative_energy_kcal_per_mol": 1.60}
{"conformer": "4", "shape": "C1-C2-N4-C5 175°; C2-N4-C5-O6 -102°; N4-C5-O6-C7 51°; C5-O6-C7-O8 -1°; C5-C9-N10-O11 176°; hydrogen bond N10-H···O3 2.13 Å", "relative_energy_kcal_per_mol": 2.85}
{"conformer": "5", "shape": "C1-C2-N4-C5 -175°; C2-N4-C5-O6 -62°; N4-C5-O6-C7 -61°; C5-O6-C7-O8 -5°; C5-C9-N10-O11 79°; hydrogen bond N4-H···N15 2.14 Å", "relative_energy_kcal_per_mol": 4.02}

CC(=O)N[C@@]1(OC=O)[C@H](NO)[C@@H](Cl)[C@H](N)[C@@H]1OC(F)(F)F:

{"conformer": "1", "shape": "C1-C2-N4-C5 167°; C2-N4-C5-O6 -58°; N4-C5-O6-C7 -39°; C5-O6-C7-O8 -1°; C5-C9-N10-O11 169°", "relative_energy_kcal_per_mol": 0.00}
{"conformer": "2", "shape": "C1-C2-N4-C5 170°; C2-N4-C5-O6 -179°; N4-C5-O6-C7 -176°; C5-O6-C7-O8 5°; C5-C9-N10-O11 75°", "relative_energy_kcal_per_mol": 2.74}
{"conformer": "3", "shape": "C1-C2-N4-C5 -174°; C2-N4-C5-O6 -176°; N4-C5-O6-C7 -38°; C5-O6-C7-O8 8°; C5-C9-N10-O11 72°; hydrogen bond N4-H···O8 1.96 Å", "relative_energy_kcal_per_mol": 3.77}
{"conformer": "4", "shape": "C1-C2-N4-C5 178°; C2-N4-C5-O6 176°; N4-C5-O6-C7 -179°; C5-O6-C7-O8 -175°; C5-C9-N10-O11 -82°", "relative_energy_kcal_per_mol": 5.23}
{"conformer": "5", "shape": "C1-C2-N4-C5 -170°; C2-N4-C5-O6 -180°; N4-C5-O6-C7 -40°; C5-O6-C7-O8 8°; C5-C9-N10-O11 158°; hydrogen bond N4-H···O8 1.97 Å", "relative_energy_kcal_per_mol": 5.76}

CC(=O)N[C@@]1(OCC(C)C)CC[C@@H]2NCNC[C@@H]2[C@@H]1/C=N\O:

{"conformer": "1", "shape": "C1-C2-N4-C5 -178°; C2-N4-C5-O6 34°; N4-C5-O6-C7 59°; C5-O6-C7-C8 -160°; O6-C7-C8-C9 177°; N4 on C5 equatorial; O6 on C5 axial; N14 on C13 equatorial; C17 on C18 axial; C20 on C19 equatorial; C12 on C13 axial; C19 on C18 equatorial", "relative_energy_kcal_per_mol": 0.00}
{"conformer": "2", "shape": "C1-C2-N4-C5 14°; C2-N4-C5-O6 -179°; N4-C5-O6-C7 69°; C5-O6-C7-C8 -159°; O6-C7-C8-C9 -61°; N4 on C5 equatorial; O6 on C5 axial; N14 on C13 equatorial; C17 on C18 axial; C20 on C19 equatorial; C12 on C13 axial; C19 on C18 equatorial", "relative_energy_kcal_per_mol": 2.99}
{"conformer": "3", "shape": "C1-C2-N4-C5 -173°; C2-N4-C5-O6 -88°; N4-C5-O6-C7 55°; C5-O6-C7-C8 171°; O6-C7-C8-C9 173°; hydrogen bond N4-H···O22 2.10 Å", "relative_energy_kcal_per_mol": 3.90}
{"conformer": "4", "shape": "C1-C2-N4-C5 -179°; C2-N4-C5-O6 -84°; N4-C5-O6-C7 63°; C5-O6-C7-C8 172°; O6-C7-C8-C9 61°; hydrogen bond N4-H···O22 2.05 Å", "relative_energy_kcal_per_mol": 4.83}
{"conformer": "5", "shape": "C1-C2-N4-C5 -165°; C2-N4-C5-O6 -179°; N4-C5-O6-C7 70°; C5-O6-C7-C8 -165°; O6-C7-C8-C9 179°", "relative_energy_kcal_per_mol": 5.64}

CC(=O)N[C@@]1(OCC(C)C)CC[C@@H]2NCNC[C@H]2[C@@H]1/C=N/O:

{"conformer": "1", "shape": "C1-C2-N4-C5 -162°; C2-N4-C5-O6 173°; N4-C5-O6-C7 71°; C5-O6-C7-C8 -171°; O6-C7-C8-C9 -60°; N4 on C5 equatorial; O6 on C5 axial; N14 on C13 equatorial; C17 on C18 equatorial; C20 on C19 equatorial; C12 on C13 equatorial; C19 on C18 equatorial", "relative_energy_kcal_per_mol": 0.00}
{"conformer": "2", "shape": "C1-C2-N4-C5 176°; C2-N4-C5-O6 180°; N4-C5-O6-C7 169°; C5-O6-C7-C8 176°; O6-C7-C8-C9 -65°; N4 on C5 equatorial; O6 on C5 axial; N14 on C13 equatorial; C17 on C18 equatorial; C20 on C19 equatorial; C12 on C13 equatorial; C19 on C18 equatorial", "relative_energy_kcal_per_mol": 6.36}